**Geometry of CCO[C@H]1C[C@@H](O)C[C@H]1C(F)F, C8H14F2O2, computed (isolated molecules, Å, at the energy minimum)**

26
CCO[C@H]1C[C@@H](O)C[C@H]1C(F)F C8H14F2O2
C -0.532 -0.219 1.579
H 2.737 0.300 1.612
H -0.609 -1.833 0.100
H 0.169 1.186 -3.102
O 2.049 1.285 0.011
H -1.143 -1.389 -2.087
H 1.602 -1.808 1.214
C 1.810 0.345 1.046
C -0.093 -0.887 0.277
C 0.613 0.750 1.935
H -1.573 0.925 -2.944
C -0.367 -0.618 -2.065
H 0.854 0.695 2.994
H -0.636 -0.023 -4.105
C -1.876 0.444 1.487
H 0.350 1.785 1.717
H -0.619 -0.997 2.340
H 1.259 1.275 -0.542
F -2.829 -0.478 1.171
C 1.413 -1.022 0.479
H 1.962 -1.259 -0.430
O -0.383 0.014 -0.792
F -2.215 0.961 2.701
C -0.617 0.434 -3.117
H 0.598 -1.106 -2.230
H -1.925 1.243 0.751

Rotational constants (GHz): 1.074, 0.753, 0.536